Calculated heats of reaction (isolated molecules, 298.15 K, ±0.5 kcal/mol)

reaction,reaction enthalpy (kcal/mol),ΔG (kcal/mol)
C=CN=C=S + Cl -> S=C=NCCCl,-11.2,-0.8
CCN=C=S + CCl -> S=C=NCCCl + C,-2.8,-1.2
S=C=NC(Cl)CCl + Cl -> S=C=NCCCl + ClCl,27.2,26.4
OCCN=C=S + Cl -> S=C=NCCCl + O,-4.4,-4.8
CCCl + CN=C=S -> S=C=NCCCl + C,-2.6,-0.1
S=C=NCC(Cl)Cl + Cl -> S=C=NCCCl + ClCl,26.3,25.4
CSN1CCOC(OC(=O)CCl)C1 + Cl -> CSN1CCOC(OC(C)=O)C1 + ClCl,22.8,21.8
CC(=O)O + CSN1CCOC(O)C1 -> CSN1CCOC(OC(C)=O)C1 + O,0.2,1.2
CC(=O)OC1CN(SCCl)CCO1 + Cl -> CSN1CCOC(OC(C)=O)C1 + ClCl,27.0,26.2
CC + CSN1CCOC(OC=O)C1 -> CSN1CCOC(OC(C)=O)C1 + C,-11.2,-11.0
CC(O)CC(C)N=O -> C=CCC(C)N=O + O,13.0,1.0
CC(CCCO)N=O -> C=CCC(C)N=O + O,8.5,-2.7
CC(Cl)CC(C)N=O -> C=CCC(C)N=O + Cl,17.9,6.8
CC(CCCBr)N=O -> C=CCC(C)N=O + Br,17.4,6.5
CC(CCCCl)N=O -> C=CCC(C)N=O + Cl,15.2,4.4
CC(Br)CC(C)N=O -> C=CCC(C)N=O + Br,19.8,8.6
C=CC + CC(C)N=O -> C=CCC(C)N=O + C,-1.9,-0.1
CC(CC1CC=CCC1)N=O -> C=CCC(C)N=O + C=CC=C,39.9,24.7